# Computed acidities (gas phase, 298.15 K, ±2 kJ/mol)

## CC(=N)OCC#N

{"ion_formed": "CC(=N)O[CH-]C#N", "atom": "C", "deprotonation_enthalpy_kj_per_mol": 1520}

## CC(=O)NC1CNCC1[Si](C)(C)C

{"ion_formed": "CC(=O)[N-]C1CNCC1[Si](C)(C)C", "atom": "N", "deprotonation_enthalpy_kj_per_mol": 1472}
{"ion_formed": "[CH2-]C(=O)NC1CNCC1[Si](C)(C)C", "atom": "C", "deprotonation_enthalpy_kj_per_mol": 1549}
{"ion_formed": "CC(=O)NC1C[N-]CC1[Si](C)(C)C", "atom": "N", "deprotonation_enthalpy_kj_per_mol": 1575}

## CN(C)CC(=O)N(C)CO

{"ion_formed": "CN(C)CC(=O)N(C)C[O-]", "atom": "O", "deprotonation_enthalpy_kj_per_mol": 1519}
{"ion_formed": "CN(C)[CH-]C(=O)N(C)CO", "atom": "C", "deprotonation_enthalpy_kj_per_mol": 1541}

## Nc1ncc(F)[nH]1

{"ion_formed": "Nc1ncc(F)[n-]1", "atom": "N", "deprotonation_enthalpy_kj_per_mol": 1421}